## Isomers (calculated, isolated molecules, 298.15 K)

### C5H8BrNO (±0.18 kcal/mol)

{"isomer": "NCC(=O)/C=C/CBr", "relative_enthalpy_kcal_per_mol": 0.0}
{"isomer": "NCC(=O)/C=C\\CBr", "relative_enthalpy_kcal_per_mol": 1.1}

### C8H8N2O3 (±0.2 kcal/mol)

{"isomer": "C/[N+]([O-])=C/c1ccc([N+](=O)[O-])cc1", "relative_enthalpy_kcal_per_mol": 0.0}
{"isomer": "C/[N+]([O-])=C\\c1ccc([N+](=O)[O-])cc1", "relative_enthalpy_kcal_per_mol": 6.6}

### C4H8ClNO2 (±0.4 kcal/mol)

{"isomer": "CC(=O)O[C@@H](N)CCl", "relative_enthalpy_kcal_per_mol": 0.0}
{"isomer": "CC(C)(CCl)[N+](=O)[O-]", "relative_enthalpy_kcal_per_mol": 66.0}
{"isomer": "CC(C)(Cl)C[N+](=O)[O-]", "relative_enthalpy_kcal_per_mol": 66.4}
{"isomer": "C[C@@H](CCCl)[N+](=O)[O-]", "relative_enthalpy_kcal_per_mol": 67.1}

### C8H19N3O2 (±0.2 kcal/mol)

{"isomer": "NC[C@@H]1CC[C@@H](C[C@H](O)NN)CO1", "relative_enthalpy_kcal_per_mol": 0.0}
{"isomer": "NC[C@@H]1CC[C@H](C[C@H](O)NN)CO1", "relative_enthalpy_kcal_per_mol": 0.7}
{"isomer": "NC[C@@H]1CC[C@@H](C[C@@H](O)NN)CO1", "relative_enthalpy_kcal_per_mol": 2.0}

### C10H21BFN6O4PSi (±0.3 kcal/mol)

{"isomer": "CP(C)NN[C@@]1(C(=O)Nc2nnno2)C[C@]1(F)[Si](C)(C)CB(O)O", "relative_enthalpy_kcal_per_mol": 0.0}
{"isomer": "CP(C)NN[C@@]1(C(=O)Nc2nnno2)C[C@@]1(F)[Si](C)(C)CB(O)O", "relative_enthalpy_kcal_per_mol": 2.0}

### C19H21N3 (±0.3 kcal/mol)

{"isomer": "C(=C/[C@@H]1CCNCC[C@H]2c3ncncc3[C@@H]12)/c1ccccc1", "relative_enthalpy_kcal_per_mol": 0.0}
{"isomer": "C(=C/[C@@H]1CCNCC[C@@H]2c3ncncc3[C@@H]12)/c1ccccc1", "relative_enthalpy_kcal_per_mol": 0.3}
{"isomer": "C(=C\\[C@@H]1CCNCC[C@@H]2c3ncncc3[C@H]12)/c1ccccc1", "relative_enthalpy_kcal_per_mol": 3.3}
{"isomer": "C(=C/[C@@H]1CCNCC[C@@H]2c3ncncc3[C@H]12)/c1ccccc1", "relative_enthalpy_kcal_per_mol": 3.9}

### C8H14O (±0.4 kcal/mol)

{"isomer": "CC(C)(C)C/C=C/C=O", "relative_enthalpy_kcal_per_mol": 0.0}
{"isomer": "CC(C)(C)/C=C/CC=O", "relative_enthalpy_kcal_per_mol": 4.0}
{"isomer": "C=C/C=C(\\O)CC(C)C", "relative_enthalpy_kcal_per_mol": 6.6}
{"isomer": "C=CC/C=C(\\O)CCC", "relative_enthalpy_kcal_per_mol": 11.8}
{"isomer": "CC/C=C/C=C/CCO", "relative_enthalpy_kcal_per_mol": 13.2}
{"isomer": "CC/C=C(\\O)CC1CC1", "relative_enthalpy_kcal_per_mol": 19.0}
{"isomer": "CO/C=C/C=C/C(C)C", "relative_enthalpy_kcal_per_mol": 19.4}
{"isomer": "CC/C=C/C=C/COC", "relative_enthalpy_kcal_per_mol": 24.6}
{"isomer": "CC(C)C=C=CCCO", "relative_enthalpy_kcal_per_mol": 26.9}
{"isomer": "CCC=C=CCCCO", "relative_enthalpy_kcal_per_mol": 29.4}
{"isomer": "COC=C=CC(C)(C)C", "relative_enthalpy_kcal_per_mol": 34.5}
{"isomer": "COCC=C=CC(C)C", "relative_enthalpy_kcal_per_mol": 37.9}

### C11H19OP (±0.6 kcal/mol)

{"isomer": "CC(=O)[C@@H]1C[C@@H]2[C@H]1CC[C@@H]2P(C)C", "relative_enthalpy_kcal_per_mol": 0.0}
{"isomer": "CP(C)[C@@H]1C[C@H](C=O)C[C@@H]2CC[C@@H]21", "relative_enthalpy_kcal_per_mol": 6.6}
{"isomer": "C=C/C=C(\\C(=O)C(C)(C)C)P(C)C", "relative_enthalpy_kcal_per_mol": 9.2}
{"isomer": "C=C[C@@H](OC/C=C/C(=C)C)P(C)C", "relative_enthalpy_kcal_per_mol": 35.2}
{"isomer": "C=C[C@H](C[C@H](C=C)P(C)C)[C@@H]1CO1", "relative_enthalpy_kcal_per_mol": 44.3}